Bonds broken and formed, calculated (isolated molecules, 298.15 K, bond dissociation enthalpies in kJ/mol, ±2 kJ/mol)

C#Cc1ncc(C2CC2)cn1 + F -> C#CF + c1ncc(C2CC2)cn1
Broken: C-C in C#Cc1ncc(C2CC2)cn1 558.9, F-H in F 570.3
Formed: C-F in C#CF 542.4, C-H in c1ncc(C2CC2)cn1 457.2
ΔH = 1129.2 - 999.6 = 129.6 kJ/mol

C#Cc1ncc(CC)cn1 + S -> CS + C#Cc1ncc(C)cn1
Broken: C-C in C#Cc1ncc(CC)cn1 323.8, S-H in S 380.5
Formed: C-S in CS 311.1, C-H in C#Cc1ncc(C)cn1 374.2
ΔH = 704.3 - 685.3 = 19.0 kJ/mol

C#Cc1ncc(OC(C)=O)cn1 + ClCl -> CC(=O)Oc1cnc(Cl)nc1 + C#CCl
Broken: C-C in C#Cc1ncc(OC(C)=O)cn1 559.5, Cl-Cl in ClCl 242.0
Formed: C-Cl in CC(=O)Oc1cnc(Cl)nc1 392.0, C-Cl in C#CCl 458.6
ΔH = 801.5 - 850.6 = -49.1 kJ/mol